**Bonds broken and formed, computed (isolated molecules, 298.15 K, bond dissociation enthalpies in kJ/mol, ±2 kJ/mol)**

Cc1ccc(N(C)C)cc1 + bromine, BrBr → bromomethane, CBr + CN(C)c1ccc(Br)cc1
Broken: C-C in Cc1ccc(N(C)C)cc1 433.8, Br-Br in bromine, BrBr 192.5
Formed: C-Br in bromomethane, CBr 293.5, C-Br in CN(C)c1ccc(Br)cc1 348.8
ΔH = 626.3 - 642.3 = -16.0 kJ/mol

COC(CC(=O)O)OC + bromine, BrBr → hydrogen bromide, Br + COC(Br)(CC(=O)O)OC
Broken: H-C in COC(CC(=O)O)OC 405.7, Br-Br in bromine, BrBr 192.5
Formed: H-Br in hydrogen bromide, Br 364.7, C-Br in COC(Br)(CC(=O)O)OC 294.1
ΔH = 598.2 - 658.8 = -60.6 kJ/mol

NC(=O)c1nnn[nH]1 + hydrogen, [H][H] → O=Cc1nnn[nH]1 + ammonia, N
Broken: C-N in NC(=O)c1nnn[nH]1 451.2, H-H in hydrogen, [H][H] 435.4
Formed: C-H in O=Cc1nnn[nH]1 397.4, N-H in ammonia, N 448.6
ΔH = 886.6 - 846.0 = 40.6 kJ/mol

O=COCc1ccncc1 + chlorine, ClCl → O=COCl + ClCc1ccncc1
Broken: O-C in O=COCc1ccncc1 329.5, Cl-Cl in chlorine, ClCl 242.0
Formed: O-Cl in O=COCl 207.0, C-Cl in ClCc1ccncc1 299.2
ΔH = 571.5 - 506.2 = 65.3 kJ/mol